A distorted molecule, calculated positions (bohr), relaxed positions (bohr), forces (hartree/bohr, ±0.00018) and work on the way back, half of force times distance (hartree). Atoms in the order of the SMILES, hydrogens last

# C#C/C=C(/CF)C1CC1

atom	x (bohr)	y (bohr)	z (bohr)	x0 (bohr)	y0 (bohr)	z0 (bohr)	Fx (hartree/bohr)	Fy (hartree/bohr)	Fz (hartree/bohr)	work (hartree)
C1	0.666	-1.194	-6.550	0.666	-1.194	-6.550	-0.0007	-0.0006	-0.0013	0.0000
C2	1.434	-0.317	-4.588	1.434	-0.317	-4.588	0.0008	0.0006	0.0016	0.0000
C3	2.392	0.736	-2.303	2.392	0.736	-2.303	0.0001	0.0004	0.0002	0.0000
C4	1.106	0.716	-0.113	1.106	0.716	-0.113	0.0036	-0.0038	-0.0040	0.0000
C5	2.228	1.899	2.202	2.228	1.899	2.202	0.0000	0.0002	-0.0003	0.0000
F6	4.735	2.528	1.848	4.735	2.528	1.848	-0.0003	0.0000	0.0000	0.0000
C7	-1.436	-0.407	0.125	-1.436	-0.407	0.125	0.0229	0.0010	-0.0112	0.0000
C8	-2.953	0.182	2.361	-3.151	0.199	2.322	-0.1096	0.0088	-0.0242	0.0114
C9	-1.974	-2.364	2.139	-1.974	-2.364	2.139	0.0190	-0.0208	0.0064	0.0000
H10	-0.009	-1.962	-8.277	-0.009	-1.962	-8.277	0.0001	0.0000	0.0003	0.0000
H11	4.251	1.575	-2.365	4.251	1.575	-2.365	0.0000	0.0004	-0.0003	0.0000
H12	1.214	3.631	2.681	1.214	3.631	2.681	0.0003	-0.0001	0.0001	0.0000
H13	2.128	0.616	3.814	2.128	0.616	3.814	0.0001	0.0000	0.0002	0.0000
H14	-2.358	-0.735	-1.665	-2.358	-0.735	-1.665	-0.0026	0.0025	0.0014	0.0000
H15	-5.142	0.384	1.920	-5.142	0.384	1.920	0.0484	-0.0030	0.0112	0.0000
H16	-2.462	1.456	3.773	-2.462	1.456	3.773	0.0171	0.0163	0.0211	0.0000
H17	-0.472	-2.820	3.440	-0.472	-2.820	3.440	0.0033	-0.0042	-0.0030	0.0000
H18	-3.149	-3.940	1.600	-3.149	-3.940	1.600	-0.0026	0.0025	0.0019	0.0000

Sum of the work: 0.0114 hartree. Energy above the relaxed shape: 0.0122 hartree